Electron affinities of radicals (computed, isolated molecules, 298.15 K, ±0.5 kcal/mol):

radical	anion	electron affinity (kcal/mol)
[CH2]C(=O)Oc1ccccc1C=C	C=Cc1ccccc1OC([CH2-])=O	52.1